Enthalpies of isomers (computed, isolated molecules, 298.15 K, from a machine-learned potential, ±2 kJ/mol):

**C6H12ClNO3S**

isomer: ΔH relative to the lowest isomer listed (kJ/mol)
- CN(CS(C)(=O)=O)C(=O)CCCl: 0
- CN(CCCl)C(=O)CS(C)(=O)=O: 2

**C12H12N2O**

- C=Cc1cccc2cc(NC(C)=O)[nH]c12: 0
- C=Cc1ccc2c(NC(C)=O)c[nH]c2c1: 17
- NC(=O)c1c[nH]c2cc(C3CC3)ccc12: 29
- COCC[C@@H](C#N)c1ccc(C#N)cc1: 122
- C=C[C@@H](C#N)OC/C=C/c1ccncc1: 243
- Cc1c(C#COC#N)cccc1[C@@H](C)N: 367